# Effects of one substituent, calculated (isolated molecules, 298.15 K, ±0.5 kcal/mol)

## Bond dissociation enthalpy

substituent: molecule; product; bond dissociation enthalpy (kcal/mol)
phenyl: C=Cc1cc(-c2ccccc2)[nH]n1; C=CC1=N[N]C(c2ccccc2)=C1 + [H]; 96.0
H: C=Cc1cc[nH]n1; C=CC1=N[N]C=C1 + [H]; 101.3
aminomethyl: C=Cc1cc(CN)[nH]n1; C=CC1=N[N]C(CN)=C1 + [H]; 100.2
dimethylamino: C=Cc1cc(N(C)C)[nH]n1; C=CC1=N[N]C(N(C)C)=C1 + [H]; 85.5
carboxy: C=Cc1cc(C(=O)O)[nH]n1; C=CC1=N[N]C(C(=O)O)=C1 + [H]; 104.6
mercapto: C=Cc1cc(S)[nH]n1; C=CC1=N[N]C(S)=C1 + [H]; 94.8
methyl: C=Cc1cc(C)[nH]n1; C=CC1=N[N]C(C)=C1 + [H]; 98.8
bromo: C=Cc1cc(Br)[nH]n1; C=CC1=N[N]C(Br)=C1 + [H]; 98.5
isopropenyl: C=Cc1cc(C(=C)C)[nH]n1; C=CC1=N[N]C(C(=C)C)=C1 + [H]; 96.6
cyano: C=Cc1cc(C#N)[nH]n1; C=CC1=N[N]C(C#N)=C1 + [H]; 100.6
acetamido: C=Cc1cc(NC(C)=O)[nH]n1; C=CC1=N[N]C(NC(C)=O)=C1 + [H]; 93.8
nitro: C=Cc1cc([N+](=O)[O-])[nH]n1; C=CC1=N[N]C([N+](=O)[O-])=C1 + [H]; 103.6
4-chlorophenyl: C=Cc1cc(-c2ccc(Cl)cc2)[nH]n1; C=CC1=N[N]C(c2ccc(Cl)cc2)=C1 + [H]; 95.6
cyclopropyl: C=Cc1cc(C2CC2)[nH]n1; C=CC1=N[N]C(C2CC2)=C1 + [H]; 97.5
trifluoromethyl: C=Cc1cc(C(F)(F)F)[nH]n1; C=CC1=N[N]C(C(F)(F)F)=C1 + [H]; 102.5

substituent: molecule; product; bond dissociation enthalpy (kcal/mol)
vinyl: vinylcyclopentane (C=CC1CCCC1); C=CC1[CH]CCC1 + [H]; 96.6
amino: aminocyclopentane (NC1CCCC1); NC1[CH]CCC1 + [H]; 97.3
4-chlorophenyl: (4-chlorophenyl)cyclopentane (Clc1ccc(C2CCCC2)cc1); Clc1ccc(C2[CH]CCC2)cc1 + [H]; 96.0
trifluoromethoxy: trifluoromethoxycyclopentane (FC(F)(F)OC1CCCC1); FC(F)(F)OC1[CH]CCC1 + [H]; 97.1
chloro: chlorocyclopentane (ClC1CCCC1); ClC1[CH]CCC1 + [H]; 95.7
2-oxopropyl: (2-oxopropyl)cyclopentane (CC(=O)CC1CCCC1); CC(=O)CC1[CH]CCC1 + [H]; 96.7
cyclobutyl: cyclobutylcyclopentane (C1CCC(C2CCC2)C1); [CH]1CCCC1C1CCC1 + [H]; 96.5
benzyl: benzylcyclopentane (c1ccc(CC2CCCC2)cc1); [CH]1CCCC1Cc1ccccc1 + [H]; 97.0
cyano: cyanocyclopentane (N#CC1CCCC1); N#CC1[CH]CCC1 + [H]; 97.5
phenyl: phenylcyclopentane (c1ccc(C2CCCC2)cc1); [CH]1CCCC1c1ccccc1 + [H]; 96.1
2-thienyl: (2-thienyl)cyclopentane (c1csc(C2CCCC2)c1); [CH]1CCCC1c1cccs1 + [H]; 96.2
chloromethyl: chloromethylcyclopentane (ClCC1CCCC1); ClCC1[CH]CCC1 + [H]; 97.2
acetamido: acetamidocyclopentane (CC(=O)NC1CCCC1); CC(=O)NC1[CH]CCC1 + [H]; 96.5
trimethylsilyl: trimethylsilylcyclopentane (C[Si](C)(C)C1CCCC1); C[Si](C)(C)C1[CH]CCC1 + [H]; 94.7
isopropyl: isopropylcyclopentane (CC(C)C1CCCC1); CC(C)C1[CH]CCC1 + [H]; 96.4
trifluoromethyl: trifluoromethylcyclopentane (FC(F)(F)C1CCCC1); FC(F)(F)C1[CH]CCC1 + [H]; 96.7
methylsulfonyl: methylsulfonylcyclopentane (CS(=O)(=O)C1CCCC1); CS(=O)(=O)C1[CH]CCC1 + [H]; 97.2
4-aminophenyl: (4-aminophenyl)cyclopentane (Nc1ccc(C2CCCC2)cc1); Nc1ccc(C2[CH]CCC2)cc1 + [H]; 95.9
4-methylphenyl: (4-methylphenyl)cyclopentane (Cc1ccc(C2CCCC2)cc1); Cc1ccc(C2[CH]CCC2)cc1 + [H]; 96.1
difluoromethyl: difluoromethylcyclopentane (FC(F)C1CCCC1); FC(F)C1[CH]CCC1 + [H]; 96.5
methoxy: methoxycyclopentane (COC1CCCC1); COC1[CH]CCC1 + [H]; 97.0
fluoro: fluorocyclopentane (FC1CCCC1); FC1[CH]CCC1 + [H]; 97.3
cyclopropyl: cyclopropylcyclopentane (C1CCC(C2CC2)C1); [CH]1CCCC1C1CC1 + [H]; 96.1
nitro: nitrocyclopentane (O=[N+]([O-])C1CCCC1); O=[N+]([O-])C1[CH]CCC1 + [H]; 96.9
2-hydroxyethyl: (2-hydroxyethyl)cyclopentane (OCCC1CCCC1); OCCC1[CH]CCC1 + [H]; 96.8
propynyl: propynylcyclopentane (CC#CC1CCCC1); CC#CC1[CH]CCC1 + [H]; 97.4
tert-butyl: tert-butylcyclopentane (CC(C)(C)C1CCCC1); CC(C)(C)C1[CH]CCC1 + [H]; 95.7
formyl: formylcyclopentane (O=CC1CCCC1); O=CC1[CH]CCC1 + [H]; 96.8
allyl: allylcyclopentane (C=CCC1CCCC1); C=CCC1[CH]CCC1 + [H]; 96.4
hydroxymethyl: hydroxymethylcyclopentane (OCC1CCCC1); OCC1[CH]CCC1 + [H]; 96.3
methyl: methylcyclopentane (CC1CCCC1); CC1[CH]CCC1 + [H]; 96.6
ethynyl: ethynylcyclopentane (C#CC1CCCC1); C#CC1[CH]CCC1 + [H]; 97.6
2-furyl: (2-furyl)cyclopentane (c1coc(C2CCCC2)c1); [CH]1CCCC1c1ccco1 + [H]; 96.8
cyanomethyl: cyanomethylcyclopentane (N#CCC1CCCC1); N#CCC1[CH]CCC1 + [H]; 96.6
acetyl: acetylcyclopentane (CC(=O)C1CCCC1); CC(=O)C1[CH]CCC1 + [H]; 97.0
4-cyanophenyl: (4-cyanophenyl)cyclopentane (N#Cc1ccc(C2CCCC2)cc1); N#Cc1ccc(C2[CH]CCC2)cc1 + [H]; 96.8
methylthio: methylthiocyclopentane (CSC1CCCC1); CSC1[CH]CCC1 + [H]; 96.1
4-(trifluoromethyl)phenyl: (4-(trifluoromethyl)phenyl)cyclopentane (FC(F)(F)c1ccc(C2CCCC2)cc1); FC(F)(F)c1ccc(C2[CH]CCC2)cc1 + [H]; 96.1
4-methoxyphenyl: (4-methoxyphenyl)cyclopentane (COc1ccc(C2CCCC2)cc1); COc1ccc(C2[CH]CCC2)cc1 + [H]; 96.0
carboxymethyl: carboxymethylcyclopentane (O=C(O)CC1CCCC1); O=C(O)CC1[CH]CCC1 + [H]; 96.7

## Deprotonation enthalpy

substituent: molecule; product; deprotonation enthalpy (kcal/mol)
trifluoromethoxy: C=C(C)CC(C=O)OC(F)(F)F; C=C(C)C[C-](C=O)OC(F)(F)F; 348.7
propargyl: C#CCC(C=O)CC(=C)C; C#CC[C-](C=O)CC(=C)C; 354.7
H: C=C(C)CCC=O; C=C(C)C[CH-]C=O; 360.1
cyclopropyl: C=C(C)CC(C=O)C1CC1; C=C(C)C[C-](C=O)C1CC1; 357.0
4-pyridyl: C=C(C)CC(C=O)c1ccncc1; C=C(C)C[C-](C=O)c1ccncc1; 336.2
4-methylphenyl: C=C(C)CC(C=O)c1ccc(C)cc1; C=C(C)C[C-](C=O)c1ccc(C)cc1; 346.4